**Conformers of C#CCNS(=O)(=O)COC, calculated (isolated molecules, atoms numbered as in the SMILES, hydrogens last, from a machine-learned potential, ±0.004 eV)**

conformer: shape | relative energy (eV)
1: C2-C3-N4-S5 85°; C3-N4-S5-O6 40°; N4-S5-C8-O9 -59°; S5-C8-O9-C10 -89° | 0.000
2: C2-C3-N4-S5 -178°; C3-N4-S5-O6 151°; N4-S5-C8-O9 61°; S5-C8-O9-C10 90° | 0.068
3: C2-C3-N4-S5 104°; C3-N4-S5-O6 178°; N4-S5-C8-O9 63°; S5-C8-O9-C10 -165° | 0.131
4: C2-C3-N4-S5 175°; C3-N4-S5-O6 17°; N4-S5-C8-O9 58°; S5-C8-O9-C10 179° | 0.150
5: C2-C3-N4-S5 82°; C3-N4-S5-O6 18°; N4-S5-C8-O9 -71°; S5-C8-O9-C10 86° | 0.154

19
C#CCNS(=O)(=O)COC conformer 1, 0.000 eV
C 2.01 2.36 0.20
C 0.94 2.18 0.72
C -0.38 1.95 1.32
N -1.22 1.00 0.59
S -1.06 -0.60 0.87
O -0.87 -0.77 2.27
O -2.12 -1.23 0.16
C 0.48 -1.10 0.09
O 0.48 -0.84 -1.28
C -0.05 -1.91 -2.06
H 2.96 2.52 -0.26
H -0.27 1.57 2.34
H -0.92 2.89 1.38
H -1.36 1.20 -0.39
H 1.27 -0.52 0.56
H 0.61 -2.16 0.33
H -1.09 -2.10 -1.83
H 0.05 -1.60 -3.10
H 0.54 -2.82 -1.90

19
C#CCNS(=O)(=O)COC conformer 2, 0.068 eV
C 0.66 -0.57 -4.03
C 0.18 -0.52 -2.93
C -0.41 -0.49 -1.59
N 0.54 -1.07 -0.63
S 0.09 -1.20 0.93
O 0.78 -2.33 1.47
O -1.34 -1.07 1.03
C 0.81 0.26 1.67
O 0.31 1.43 1.11
C -0.85 1.93 1.77
H 1.09 -0.61 -5.00
H -0.60 0.54 -1.29
H -1.36 -1.02 -1.59
H 0.99 -1.92 -0.94
H 1.88 0.20 1.47
H 0.62 0.18 2.74
H -0.62 2.14 2.82
H -1.67 1.23 1.71
H -1.11 2.86 1.27

19
C#CCNS(=O)(=O)COC conformer 3, 0.131 eV
C -2.42 -0.08 -1.44
C -1.67 0.76 -0.99
C -0.81 1.79 -0.41
N -0.50 1.54 0.99
S 0.95 0.98 1.46
O 0.90 0.90 2.89
O 1.94 1.74 0.77
C 1.06 -0.70 0.89
O 1.01 -0.69 -0.50
C 0.75 -1.98 -1.03
H -3.08 -0.81 -1.84
H -1.31 2.76 -0.49
H 0.13 1.85 -0.95
H -1.26 1.22 1.58
H 0.23 -1.25 1.34
H 2.01 -1.10 1.27
H 1.55 -2.68 -0.76
H 0.72 -1.88 -2.11
H -0.21 -2.37 -0.67

19
C#CCNS(=O)(=O)COC conformer 4, 0.150 eV
C 0.75 2.91 -2.59
C 0.07 2.15 -1.97
C -0.77 1.21 -1.23
N -0.22 -0.15 -1.37
S -0.93 -1.36 -0.54
O -2.23 -0.95 -0.10
O -0.73 -2.55 -1.29
C 0.11 -1.50 0.90
O 0.12 -0.27 1.56
C 0.92 -0.32 2.72
H 1.36 3.60 -3.14
H -0.77 1.45 -0.17
H -1.80 1.27 -1.59
H -0.01 -0.44 -2.32
H 1.10 -1.79 0.55
H -0.33 -2.30 1.50
H 0.89 0.67 3.17
H 0.53 -1.05 3.43
H 1.95 -0.57 2.48